**Calculated bond dissociation enthalpy by substituent (gas phase, 298.15 K, from a machine-learned potential, ±0.02 eV)**

substituent: molecule, product, bond dissociation enthalpy (eV)
- 4-pyridyl: C[Si](C)(C)C(=O)Cc1ccncc1, C[Si](C)(C)[C]=O + [CH2]c1ccncc1, 2.763
- formyl: C[Si](C)(C)C(=O)CC=O, C[Si](C)(C)[C]=O + [CH2]C=O, 2.891
- cyano: C[Si](C)(C)C(=O)CC#N, C[Si](C)(C)[C]=O + [CH2]C#N, 2.900
- acetyl: CC(=O)CC(=O)[Si](C)(C)C, [CH2]C(C)=O + C[Si](C)(C)[C]=O, 2.998
- acetoxy: CC(=O)OCC(=O)[Si](C)(C)C, [CH2]OC(C)=O + C[Si](C)(C)[C]=O, 3.160
- H: CC(=O)[Si](C)(C)C, [CH3] + C[Si](C)(C)[C]=O, 3.237

- methyl: CC(NC(=O)c1ccccc1)C1CC1, CC(N[C]=O)C1CC1 + [c]1ccccc1, 4.374
- vinyl: C=CC(NC(=O)c1ccccc1)C1CC1, C=CC(N[C]=O)C1CC1 + [c]1ccccc1, 4.379
- fluoro: O=C(NC(F)C1CC1)c1ccccc1, O=[C]NC(F)C1CC1 + [c]1ccccc1, 4.403
- acetoxy: CC(=O)OC(NC(=O)c1ccccc1)C1CC1, CC(=O)OC(N[C]=O)C1CC1 + [c]1ccccc1, 4.418
- acetyl: CC(=O)C(NC(=O)c1ccccc1)C1CC1, CC(=O)C(N[C]=O)C1CC1 + [c]1ccccc1, 4.424
- carbamoyl: NC(=O)C(NC(=O)c1ccccc1)C1CC1, NC(=O)C(N[C]=O)C1CC1 + [c]1ccccc1, 4.431
- bromo: O=C(NC(Br)C1CC1)c1ccccc1, O=[C]NC(Br)C1CC1 + [c]1ccccc1, 4.436
- hydroxy: O=C(NC(O)C1CC1)c1ccccc1, O=[C]NC(O)C1CC1 + [c]1ccccc1, 4.453

- dimethylamino: CN(C)CC(=O)CF, CN(C)[CH]C(=O)CF + [H], 3.230
- mercapto: O=C(CF)CS, O=C([CH]S)CF + [H], 3.480
- cyclopropyl: O=C(CF)CC1CC1, O=C([CH]C1CC1)CF + [H], 3.763
- fluoro: O=C(CF)CF, O=C([CH]F)CF + [H], 3.908
- bromo: O=C(CF)CBr, O=C([CH]Br)CF + [H], 3.920
- isopropyl: CC(C)CC(=O)CF, CC(C)[CH]C(=O)CF + [H], 3.957
- H: CC(=O)CF, [CH2]C(=O)CF + [H], 4.152
- nitro: O=C(CF)C[N+](=O)[O-], O=C([CH][N+](=O)[O-])CF + [H], 4.204